## Calculated conformers (gas phase, atoms numbered as in the SMILES, hydrogens last, machine-learned potential, ±0.4 kJ/mol)

### C#CC[C@@H](O)C(=O)O

conformer: shape, ΔE (kJ/mol)
1: C2-C3-C4-O5 -67°; C3-C4-O5-H13 111°; C3-C4-C6-O7 -119°; C4-C6-O8-H14 -178°; hydrogen bond O5-H···O7 2.09 Å, 0.0
2: C2-C3-C4-O5 57°; C3-C4-O5-H13 -49°; C3-C4-C6-O7 57°; C4-C6-O8-H14 0°; hydrogen bond O8-H···O5 1.90 Å, 3.5
3: C2-C3-C4-O5 -51°; C3-C4-O5-H13 34°; C3-C4-C6-O7 45°; C4-C6-O8-H14 2°; hydrogen bond O8-H···O5 1.96 Å, 4.5
4: C2-C3-C4-O5 62°; C3-C4-O5-H13 116°; C3-C4-C6-O7 -117°; C4-C6-O8-H14 -180°; hydrogen bond O5-H···O7 2.07 Å, 5.2
5: C2-C3-C4-O5 168°; C3-C4-O5-H13 107°; C3-C4-C6-O7 -103°; C4-C6-O8-H14 -178°; hydrogen bond O5-H···O7 2.07 Å, 5.4

### CC(=O)c1[nH]c(/N=C/c2cnc(C)nc2[N+](=O)[O-])nc1F

1: C1-C2-C4-N5 180°; N5-C6-N7-C8 -177°; N7-C8-C9-C10 9°; N14-C15-N16-O17 -128°, 0.0
2: C1-C2-C4-N5 180°; N5-C6-N7-C8 -180°; N7-C8-C9-C10 4°; N14-C15-N16-O17 53°, 0.1
3: C1-C2-C4-N5 180°; N5-C6-N7-C8 -177°; N7-C8-C9-C10 8°; N14-C15-N16-O17 -127°, 0.1
4: C1-C2-C4-N5 180°; N5-C6-N7-C8 180°; N7-C8-C9-C10 -179°; N14-C15-N16-O17 89°, 0.5

### O=[N+]([O-])/C=N\Cc1cccs1

1: O1-N2-C4-N5 146°; C4-N5-C6-C7 105°; N5-C6-C7-C8 -100°, 0.0
2: O1-N2-C4-N5 155°; C4-N5-C6-C7 -156°; N5-C6-C7-C8 139°, 0.4
3: O1-N2-C4-N5 -144°; C4-N5-C6-C7 74°; N5-C6-C7-C8 -109°, 0.7
4: O1-N2-C4-N5 26°; C4-N5-C6-C7 79°; N5-C6-C7-C8 -108°, 0.9
5: O1-N2-C4-N5 22°; C4-N5-C6-C7 168°; N5-C6-C7-C8 120°, 2.3

### CC(=O)CCSSCc1ccc(C#N)cc1

1: C1-C2-C4-C5 158°; C2-C4-C5-S6 -87°; C4-C5-S6-S7 43°; C5-S6-S7-C8 80°; S6-S7-C8-C9 56°, 0.0
2: C1-C2-C4-C5 -161°; C2-C4-C5-S6 71°; C4-C5-S6-S7 66°; C5-S6-S7-C8 90°; S6-S7-C8-C9 -60°, 1.3
3: C1-C2-C4-C5 49°; C2-C4-C5-S6 57°; C4-C5-S6-S7 64°; C5-S6-S7-C8 -98°; S6-S7-C8-C9 -62°, 1.6
4: C1-C2-C4-C5 -166°; C2-C4-C5-S6 73°; C4-C5-S6-S7 172°; C5-S6-S7-C8 92°; S6-S7-C8-C9 -64°, 2.0
5: C1-C2-C4-C5 139°; C2-C4-C5-S6 -89°; C4-C5-S6-S7 63°; C5-S6-S7-C8 93°; S6-S7-C8-C9 -56°, 2.7

### CCCC(=S)OCc1ccc([N+](=O)[O-])cc1

1: C1-C2-C3-C4 61°; C2-C3-C4-S5 -112°; C3-C4-O6-C7 -173°; C4-O6-C7-C8 79°; O6-C7-C8-C9 -128°, 0.0
2: C1-C2-C3-C4 -180°; C2-C3-C4-S5 -95°; C3-C4-O6-C7 -173°; C4-O6-C7-C8 80°; O6-C7-C8-C9 54°, 1.1
3: C1-C2-C3-C4 60°; C2-C3-C4-S5 -118°; C3-C4-O6-C7 -179°; C4-O6-C7-C8 178°; O6-C7-C8-C9 124°, 2.8
4: C1-C2-C3-C4 179°; C2-C3-C4-S5 102°; C3-C4-O6-C7 177°; C4-O6-C7-C8 -177°; O6-C7-C8-C9 59°, 2.8
5: C1-C2-C3-C4 -179°; C2-C3-C4-S5 -85°; C3-C4-O6-C7 -177°; C4-O6-C7-C8 -179°; O6-C7-C8-C9 98°, 3.3

### CP(C)[C@@H]1C[C@H]1/C=C\c1ccco1

1: C1-P2-C4-C5 -105°; C5-C6-C7-C8 -164°; C7-C8-C9-C10 176°, 0.0
2: C1-P2-C4-C5 -93°; C5-C6-C7-C8 -169°; C7-C8-C9-C10 -16°, 1.8